# Calculated reaction energies (gas phase, 298.15 K, machine-learned potential, ±0.6 kcal/mol)

reaction: reaction enthalpy (kcal/mol), Gibbs energy of reaction (kcal/mol)
- S=CC1CCC1 + [H][H] = CCC(C)C=S: -35.3, -28.0
- S=CC1CCC1 + ClCl = S=CC1(Cl)CCC1 + Cl: -31.6, -30.6
- S=CC1CCC1 + C = C=S + CC1CCC1: 8.7, 7.7
- S=CC1CCC1 + [H][H] = CCCCC=S: -33.6, -26.6
- S=CC1CCC1 + ClCl = S=CC1CC(Cl)C1 + Cl: -30.9, -30.4
- S=CCc1ccccc1 + O[N+](=O)[O-] = O=[N+]([O-])c1ccccc1CC=S + O: -28.2, -26.4
- S=CCc1ccccc1 + O[N+](=O)[O-] = O=[N+]([O-])c1cccc(CC=S)c1 + O: -30.1, -28.5
- S=CCc1ccccc1 + ClCl = S=CCc1ccccc1Cl + Cl: -29.8, -29.0
- S=CCc1ccccc1 + ClCl = S=CC(Cl)c1ccccc1 + Cl: -27.7, -26.9
- S=CCc1ccccc1 + ClCl = S=CCc1ccc(Cl)cc1 + Cl: -29.2, -28.6
- S=CCc1ccccc1 + C = CC=S + Cc1ccccc1: 2.1, -0.5
- S=CCc1ccccc1 + C = C=S + CCc1ccccc1: 8.0, 6.7